## Conformers of NS(=O)(=O)c1ccccc1/C=C/[C@H]1CCO[C@@H]2CCCS[C@H]12 (computed, isolated molecules, atoms numbered as in the SMILES, hydrogens last, ±0.4 kJ/mol)

conformer	shape	relative energy (kJ/mol)
1	H23-N1-S2-O3 52°; N1-S2-C5-C6 -112°; C9-C10-C11-C12 45°; C11-C12-C13-C14 124°; C12 on C13 equatorial; C18 on C17 axial; S21 on C22 equatorial; O16 on C17 equatorial; C13 on C22 axial	0.0
2	H23-N1-S2-O3 118°; N1-S2-C5-C6 -117°; C9-C10-C11-C12 33°; C11-C12-C13-C14 -2°; C12 on C13 equatorial; C18 on C17 axial; S21 on C22 equatorial; O16 on C17 equatorial; C13 on C22 axial	21.8
3	H23-N1-S2-O3 -150°; N1-S2-C5-C6 -116°; C9-C10-C11-C12 -34°; C11-C12-C13-C14 2°; C12 on C13 equatorial; C18 on C17 axial; S21 on C22 equatorial; O16 on C17 equatorial; C13 on C22 axial	24.8
4	H23-N1-S2-O3 150°; N1-S2-C5-C6 -116°; C9-C10-C11-C12 42°; C11-C12-C13-C14 130°	30.5
5	H23-N1-S2-O3 -123°; N1-S2-C5-C6 -129°; C9-C10-C11-C12 -112°; C11-C12-C13-C14 121°; C12 on C13 equatorial; C18 on C17 axial; S21 on C22 equatorial; O16 on C17 equatorial; C13 on C22 axial	31.0